Heats of reaction, computed (isolated molecules, 298.15 K, ±0.7 kcal/mol)

| reaction | type | reaction enthalpy (kcal/mol) | Gibbs energy of reaction (kcal/mol) | log10 K |
| --- | --- | --- | --- | --- |
| CCOC1CC(NO)N1 + chlorine (ClCl) → ONC1CC(OCCCl)N1 + hydrogen chloride (Cl) | chlorination of a saturated carbon | -25.3 | -24.2 | 17.8 |
| CCOC1CC(NO)N1 + chlorine (ClCl) → CCOC1CC(Cl)(NO)N1 + hydrogen chloride (Cl) | chlorination of a saturated carbon | -32.0 | -31.2 | 22.9 |
| CC(=O)NC1CCCC(Cl)O1 + water (O) → acetic acid (CC(=O)O) + NC1CCCC(Cl)O1 | hydrolysis of the C(=O)-N bond | 1.3 | -0.3 | 0.2 |
| CC(=O)NC1CCCC(Cl)O1 + chlorine (ClCl) → CC(=O)NC1OC(Cl)CCC1Cl + hydrogen chloride (Cl) | chlorination of a saturated carbon | -29.9 | -29.8 | 21.8 |
| CC(=O)NCC(=O)C=CCC(=O)O + hydrogen bromide (Br) → CC(=O)NCC(=O)C(Br)CCC(=O)O | addition of hydrogen bromide to the C=C bond | -13.9 | -1.5 | 1.1 |
| CC(=O)NCC(=O)C=CCC(=O)O + hydrogen ([H][H]) → CC(=O)NCC(=O)CCCC(=O)O | hydrogenation of the C=C bond | -27.9 | -19.6 | 14.3 |